**Calculated effects of one substituent (isolated molecules, 298.15 K, from a machine-learned potential, ±2 kJ/mol)**

Bond dissociation enthalpy:

substituent	molecule	product	bond dissociation enthalpy (kJ/mol)
silyl	CS(=O)(=O)c1nccc([SiH3])n1	CS(=O)(=O)c1n[c]cc([SiH3])n1 + [H]	448.5
H	CS(=O)(=O)c1ncccn1	CS(=O)(=O)c1n[c]ccn1 + [H]	451.4
tert-butyl	CC(C)(C)c1ccnc(S(C)(=O)=O)n1	CC(C)(C)c1c[c]nc(S(C)(=O)=O)n1 + [H]	451.7
ethyl	CCc1ccnc(S(C)(=O)=O)n1	CCc1c[c]nc(S(C)(=O)=O)n1 + [H]	452.1
benzyl	CS(=O)(=O)c1nccc(Cc2ccccc2)n1	CS(=O)(=O)c1n[c]cc(Cc2ccccc2)n1 + [H]	452.4
aminomethyl	CS(=O)(=O)c1nccc(CN)n1	CS(=O)(=O)c1n[c]cc(CN)n1 + [H]	452.5
cyclopropyl	CS(=O)(=O)c1nccc(C2CC2)n1	CS(=O)(=O)c1n[c]cc(C2CC2)n1 + [H]	453.0
acetyl	CC(=O)c1ccnc(S(C)(=O)=O)n1	CC(=O)c1c[c]nc(S(C)(=O)=O)n1 + [H]	454.6
hydroxymethyl	CS(=O)(=O)c1nccc(CO)n1	CS(=O)(=O)c1n[c]cc(CO)n1 + [H]	455.0
formyl	CS(=O)(=O)c1nccc(C=O)n1	CS(=O)(=O)c1n[c]cc(C=O)n1 + [H]	455.1
carbamoyl	CS(=O)(=O)c1nccc(C(N)=O)n1	CS(=O)(=O)c1n[c]cc(C(N)=O)n1 + [H]	455.7
fluoro	CS(=O)(=O)c1nccc(F)n1	CS(=O)(=O)c1n[c]cc(F)n1 + [H]	457.4
methoxy	COc1ccnc(S(C)(=O)=O)n1	COc1c[c]nc(S(C)(=O)=O)n1 + [H]	457.7

Deprotonation enthalpy:

substituent	molecule	product	deprotonation enthalpy (kJ/mol)
nitro	C#CCCC[N+](=O)[O-]	C#CCC[CH-][N+](=O)[O-]	1470.2
formyl	C#CCCCC=O	C#CCC[CH-]C=O	1511.2
acetyl	C#CCCCC(C)=O	C#CCC[CH-]C(C)=O	1521.4
methylsulfonyl	C#CCCCS(C)(=O)=O	C#CCC[CH-]S(C)(=O)=O	1522.0
carboxy	C#CCCCC(=O)O	C#CCC[CH-]C(=O)O	1525.1
methoxycarbonyl	C#CCCCC(=O)OC	C#CCC[CH-]C(=O)OC	1536.9
cyano	C#CCCCC#N	C#CCC[CH-]C#N	1549.4
carbamoyl	C#CCCCC(N)=O	C#CCC[CH-]C(N)=O	1549.8

substituent	molecule	product	deprotonation enthalpy (kJ/mol)
cyano	N#CNC(=S)N[N+](=O)[O-]	N#C[N-]C(=S)N[N+](=O)[O-]	1288.3
fluoromethyl	O=[N+]([O-])NC(=S)NCF	O=[N+]([O-])NC(=S)[N-]CF	1367.7
dimethylamino	CN(C)NC(=S)N[N+](=O)[O-]	CN(C)[N-]C(=S)N[N+](=O)[O-]	1376.1
4-aminophenyl	Nc1ccc(NC(=S)N[N+](=O)[O-])cc1	Nc1ccc([N-]C(=S)N[N+](=O)[O-])cc1	1381.7
cyclopropyl	O=[N+]([O-])NC(=S)NC1CC1	O=[N+]([O-])NC(=S)[N-]C1CC1	1392.3
H	NC(=S)N[N+](=O)[O-]	[NH-]C(=S)N[N+](=O)[O-]	1398.2